Geometry (calculated, isolated molecules, Å, at the energy minimum)

C/C(=C/C#N)[N+](=O)[O-], C4H4N2O2

12
C/C(=C/C#N)[N+](=O)[O-] C4H4N2O2
H 1.876 0.571 -0.370
H -1.057 -0.109 -2.005
H -0.533 -1.682 -1.436
C -0.255 -0.631 -1.486
N -1.242 -0.196 0.764
N 1.650 1.569 2.593
C 1.049 0.505 0.323
C 1.302 1.070 1.608
O -1.127 0.143 1.929
H 0.669 -0.527 -2.048
C -0.071 -0.077 -0.120
O -2.262 -0.635 0.248

Rotational constants (GHz): 3.800, 1.660, 1.165

C/C(=C\C#N)[N+](=O)[O-], C4H4N2O2

12
C/C(=C\C#N)[N+](=O)[O-] C4H4N2O2
O -1.656 1.120 -1.538
H -1.920 -0.701 0.346
H -0.482 -1.713 0.603
N -0.571 1.309 -1.009
O 0.112 2.312 -1.138
H 1.645 1.348 0.273
H -1.105 -1.414 -1.033
C -0.945 -0.978 -0.049
C 1.698 -0.562 1.284
C -0.070 0.214 -0.150
N 2.181 -1.357 1.973
C 1.113 0.423 0.436

Rotational constants (GHz): 4.974, 1.275, 1.021

C#CCCC(=N)c1ccc([N+](=O)[O-])cc1, C11H10N2O2

25
C#CCCC(=N)c1ccc([N+](=O)[O-])cc1 C11H10N2O2
H 0.656 -2.246 -1.594
O -1.503 -0.181 -5.306
H 0.598 2.191 5.811
C 0.627 -0.839 0.669
H 0.664 -1.293 3.440
H -0.727 1.469 0.022
N 1.224 -1.965 0.726
C -0.627 0.781 -0.804
N -1.616 0.621 -4.391
H -0.594 0.311 1.984
H -1.683 2.073 -2.176
C 0.143 -1.306 -1.732
C -0.393 -0.968 -2.962
C 0.743 1.468 5.047
C -1.170 1.136 -2.032
C 0.914 0.639 4.190
O -2.170 1.707 -4.478
C -1.043 0.253 -3.089
C 1.104 -0.344 3.127
C 0.470 0.126 1.821
H -0.319 -1.624 -3.814
H 2.173 -0.513 2.987
H 1.591 -2.145 1.657
H 0.904 1.088 1.539
C 0.034 -0.438 -0.640

Rotational constants (GHz): 1.767, 0.229, 0.203

NN(C(=O)O)/C(=C/c1ncnc2c1NCN2)n1cnnn1, C9H10N10O2

31
NN(C(=O)O)/C(=C/c1ncnc2c1NCN2)n1cnnn1 C9H10N10O2
C 0.427 1.458 0.617
C -1.501 2.702 0.585
N 2.716 0.965 0.965
H -0.946 -2.915 -3.535
N -1.342 -1.810 2.321
H -2.517 2.552 0.944
C 1.449 -0.380 -0.649
H -1.070 1.095 -0.747
H 2.139 -0.361 -1.482
C -0.683 -1.243 -2.782
H 3.681 2.190 2.285
H -0.698 -3.619 -1.137
O -1.193 -1.996 -3.743
O -0.864 -0.057 -2.688
H 0.837 -3.806 -1.746
N -1.684 -1.944 0.169
C 1.527 0.682 0.357
N -0.057 -3.357 -1.880
N -0.412 -1.536 0.388
C 2.736 1.977 1.805
C 0.588 2.517 1.534
N -0.891 1.425 0.195
N -2.224 -2.103 1.326
N 0.133 -1.960 -1.881
H -1.510 3.419 -0.245
C 0.463 -1.282 -0.697
C -0.230 -1.468 1.720
N 1.713 2.806 2.141
H 0.693 -1.180 2.189
H -0.657 4.087 2.003
N -0.621 3.141 1.668

Rotational constants (GHz): 0.531, 0.245, 0.231

CC(C)CCCCCCO, C9H20O

30
CC(C)CCCCCCO C9H20O
C 0.567 -2.772 -1.391
C 0.638 -1.539 -2.283
H 0.317 -1.036 -4.372
C 0.260 -1.903 -3.714
H -0.762 -2.285 -3.750
H 0.014 -0.655 0.346
H -1.293 -0.766 -1.753
H 1.303 2.543 4.702
H -1.553 0.680 2.535
H -0.895 2.878 1.485
H 0.918 -2.676 -4.113
H 1.176 0.420 -0.402
H 1.167 -3.584 -1.803
H 1.670 -1.172 -2.283
H -1.778 1.037 0.046
C -0.249 1.734 3.843
C -0.256 -0.411 -1.774
H 0.927 -2.571 -0.383
C -0.316 1.963 1.327
C 0.119 0.132 -0.402
H -0.656 2.090 -0.789
O 1.123 2.113 3.866
H -0.229 0.410 -2.497
H 0.128 0.172 2.455
H -0.471 1.059 4.674
H -0.465 -3.124 -1.316
C -0.725 1.335 -0.001
C -0.522 1.045 2.525
H -0.889 2.618 3.939
H 0.733 2.264 1.283

Rotational constants (GHz): 3.057, 0.385, 0.364

C=CC/C(=N/O)C1CCC1, C8H13NO

23
C=CC/C(=N/O)C1CCC1 C8H13NO
H -2.747 -2.684 0.582
H 2.514 -0.214 2.289
C 0.598 -1.261 1.688
H 1.158 1.153 0.722
H -0.868 1.862 0.169
C -0.855 1.319 -1.893
N -2.198 -0.965 0.128
H 0.434 2.244 -3.277
H 2.679 -1.478 1.058
C -1.140 -0.257 -0.001
H 0.443 -1.590 -0.446
H 0.057 -0.680 2.435
H 0.598 2.799 -1.522
C -1.364 1.148 -0.490
H -2.436 1.340 -0.456
C 0.110 2.164 -2.250
H -1.322 0.690 -2.643
C 2.020 -0.710 1.458
O -1.880 -2.279 0.530
C 1.448 0.178 0.332
C 0.238 -0.781 0.257
H 2.039 0.321 -0.570
H 0.474 -2.319 1.900

Rotational constants (GHz): 1.563, 1.137, 0.713